Computed enthalpies of homolysis of CCCc1ccccc1 (gas phase, 298.15 K, ±0.5 kcal/mol):

| bond | radicals formed | enthalpy of homolysis (kcal/mol) |
| --- | --- | --- |
| C-C | [CH2]C + [CH2]c1ccccc1 | 76.8 |
| C-H | CC[CH]c1ccccc1 + [H] | 88.0 |
| C-C | [CH3] + [CH2]Cc1ccccc1 | 90.0 |
| C-H | C[CH]Cc1ccccc1 + [H] | 99.1 |
| C-H | [CH2]CCc1ccccc1 + [H] | 101.5 |
| C-C | [CH2]CC + [c]1ccccc1 | 102.6 |
| C-H | CCCc1c[c]ccc1 + [H] | 112.4 |
| C-H | CCCc1[c]cccc1 + [H] | 112.4 |
| C-H | CCCc1cc[c]cc1 + [H] | 112.9 |